Calculated proton affinities (isolated molecules, 298.15 K, ±2 kJ/mol)

C#Cc1c[nH]c(N(C)C)n1:

ion formed	atom	proton affinity (kJ/mol)
C#Cc1c[nH]c(N(C)C)[nH+]1	N	984.4
C#Cc1c[nH]c([NH+](C)C)n1	N	893.1

COC(=O)C1NC(=O)C1S(C)=O:

ion formed	atom	proton affinity (kJ/mol)
COC(=O)C1NC(=O)C1S(C)=[OH+]	O	901.5
COC(=O)C1NC(=[OH+])C1S(C)=O	O	865.7

Clc1ncc[nH]1:

ion formed	atom	proton affinity (kJ/mol)
Clc1[nH]cc[nH+]1	N	920.1

CC(=O)Nc1ccc(C(=O)O)nn1:

ion formed	atom	proton affinity (kJ/mol)
CC(=O)Nc1ccc(C(=O)O)[nH+]n1	N	907.1
CC(=O)Nc1ccc(C(O)=[OH+])nn1	O	844.9
CC(=[OH+])Nc1ccc(C(=O)O)nn1	O	829.6